Calculated conformers (gas phase, atoms numbered as in the SMILES, hydrogens last, ±0.1 kcal/mol):

CC(=O)[C@@H](O)B(O)O:

conformer  shape                                                                                                                                                     ΔE (kcal/mol)
1          C1-C2-C4-O5 172°; C2-C4-O5-H13 0°; C2-C4-B6-O7 62°; C4-B6-O7-H14 179°; C4-B6-O8-H15 0°; hydrogen bond O5-H···O3 1.96 Å; hydrogen bond O8-H···O5 2.09 Å    0.00
2          C1-C2-C4-O5 2°; C2-C4-O5-H13 138°; C2-C4-B6-O7 38°; C4-B6-O7-H14 -6°; C4-B6-O8-H15 -180°; hydrogen bond O5-H···O8 2.19 Å; hydrogen bond O7-H···O3 1.97 Å  1.71
3          C1-C2-C4-O5 177°; C2-C4-O5-H13 0°; C2-C4-B6-O7 79°; C4-B6-O7-H14 -178°; C4-B6-O8-H15 -179°; hydrogen bond O5-H···O3 1.98 Å                                8.87
4          C1-C2-C4-O5 173°; C2-C4-O5-H13 4°; C2-C4-B6-O7 83°; C4-B6-O7-H14 -178°; C4-B6-O8-H15 -179°; hydrogen bond O5-H···O3 1.98 Å                                8.97

CC(=O)[C@@H](O)C(=O)CC(=O)O:

conformer  shape                                                                                                                      ΔE (kcal/mol)
1          C1-C2-C4-O5 -172°; C2-C4-O5-H16 -9°; C2-C4-C6-O7 76°; C4-C6-C8-C9 64°; C6-C8-C9-O10 15°; hydrogen bond O5-H···O3 1.93 Å    0.00
2          C1-C2-C4-O5 -174°; C2-C4-O5-H16 -8°; C2-C4-C6-O7 71°; C4-C6-C8-C9 57°; C6-C8-C9-O10 -155°; hydrogen bond O5-H···O3 1.95 Å  1.29
3          C1-C2-C4-O5 -21°; C2-C4-O5-H16 129°; C2-C4-C6-O7 -131°; C4-C6-C8-C9 -91°; C6-C8-C9-O10 4°; hydrogen bond O5-H···O7 1.98 Å  1.46
4          C1-C2-C4-O5 178°; C2-C4-O5-H16 -1°; C2-C4-C6-O7 78°; C4-C6-C8-C9 171°; C6-C8-C9-O10 -91°; hydrogen bond O5-H···O3 1.95 Å   2.37
5          C1-C2-C4-O5 171°; C2-C4-O5-H16 3°; C2-C4-C6-O7 76°; C4-C6-C8-C9 175°; C6-C8-C9-O10 98°; hydrogen bond O5-H···O3 1.96 Å     2.41

CC(=O)[C@@H](O)C(=O)CCC#N:

conformer  shape                                                                                                                        ΔE (kcal/mol)
1          C1-C2-C4-O5 -176°; C2-C4-O5-H16 -5°; C2-C4-C6-O7 89°; C4-C6-C8-C9 157°; C6-C8-C9-C10 -64°; hydrogen bond O5-H···O3 1.95 Å    0.00
2          C1-C2-C4-O5 170°; C2-C4-O5-H16 4°; C2-C4-C6-O7 74°; C4-C6-C8-C9 178°; C6-C8-C9-C10 -180°; hydrogen bond O5-H···O3 1.96 Å     0.70
3          C1-C2-C4-O5 -179°; C2-C4-O5-H16 -7°; C2-C4-C6-O7 79°; C4-C6-C8-C9 61°; C6-C8-C9-C10 55°; hydrogen bond O5-H···O3 1.94 Å      1.22
4          C1-C2-C4-O5 -22°; C2-C4-O5-H16 115°; C2-C4-C6-O7 -115°; C4-C6-C8-C9 -157°; C6-C8-C9-C10 66°; hydrogen bond O5-H···O7 1.98 Å  1.25

CC(=O)[C@@H](O)C(=O)CCCO:

conformer  shape                                                                                                                                                       ΔE (kcal/mol)
1          C1-C2-C4-O5 -178°; C2-C4-O5-H16 -2°; C2-C4-C6-O7 89°; C4-C6-C8-C9 165°; C6-C8-C9-C10 -79°; hydrogen bond O5-H···O3 1.94 Å; hydrogen bond O11-H···O7 2.21 Å  0.00
2          C1-C2-C4-O5 -175°; C2-C4-O5-H16 -4°; C2-C4-C6-O7 93°; C4-C6-C8-C9 157°; C6-C8-C9-C10 -58°; hydrogen bond O5-H···O3 1.95 Å                                   1.57
3          C1-C2-C4-O5 171°; C2-C4-O5-H16 4°; C2-C4-C6-O7 77°; C4-C6-C8-C9 -180°; C6-C8-C9-C10 -65°; hydrogen bond O5-H···O3 1.95 Å; hydrogen bond O11-H···O7 1.91 Å   2.28
4          C1-C2-C4-O5 174°; C2-C4-O5-H16 7°; C2-C4-C6-O7 9°; C4-C6-C8-C9 -136°; C6-C8-C9-C10 72°; hydrogen bond O5-H···O3 1.97 Å                                      2.88
5          C1-C2-C4-O5 171°; C2-C4-O5-H16 4°; C2-C4-C6-O7 72°; C4-C6-C8-C9 178°; C6-C8-C9-C10 -177°; hydrogen bond O5-H···O3 1.95 Å                                    3.25

CC(=O)[C@@H](O)C(=O)CCCl:

conformer  shape                                                                                                                       ΔE (kcal/mol)
1          C1-C2-C4-O5 -177°; C2-C4-O5-H15 -4°; C2-C4-C6-O7 88°; C4-C6-C8-C9 155°; C6-C8-C9-Cl10 -70°; hydrogen bond O5-H···O3 1.95 Å  0.00
2          C1-C2-C4-O5 180°; C2-C4-O5-H15 -6°; C2-C4-C6-O7 80°; C4-C6-C8-C9 61°; C6-C8-C9-Cl10 58°; hydrogen bond O5-H···O3 1.95 Å     0.39
3          C1-C2-C4-O5 170°; C2-C4-O5-H15 5°; C2-C4-C6-O7 75°; C4-C6-C8-C9 175°; C6-C8-C9-Cl10 -180°; hydrogen bond O5-H···O3 1.96 Å   0.66
4          C1-C2-C4-O5 174°; C2-C4-O5-H15 3°; C2-C4-C6-O7 67°; C4-C6-C8-C9 -171°; C6-C8-C9-Cl10 75°; hydrogen bond O5-H···O3 1.94 Å    1.34
5          C1-C2-C4-O5 171°; C2-C4-O5-H15 6°; C2-C4-C6-O7 23°; C4-C6-C8-C9 -49°; C6-C8-C9-Cl10 -57°; hydrogen bond O5-H···O3 1.94 Å    1.95

CC(=O)[C@@H](O)C(=O)CS:

conformer  shape                                                                                                                        ΔE (kcal/mol)
1          C1-C2-C4-O5 -175°; C2-C4-O5-H14 -10°; C2-C4-C6-O7 78°; C4-C6-C8-S9 71°; C6-C8-S9-H17 -80°; hydrogen bond O5-H···O3 1.95 Å    0.00
2          C1-C2-C4-O5 179°; C2-C4-O5-H14 -1°; C2-C4-C6-O7 75°; C4-C6-C8-S9 75°; C6-C8-S9-H17 68°; hydrogen bond O5-H···O3 1.93 Å       0.19
3          C1-C2-C4-O5 -24°; C2-C4-O5-H14 131°; C2-C4-C6-O7 -132°; C4-C6-C8-S9 -96°; C6-C8-S9-H17 -65°; hydrogen bond O5-H···O7 1.98 Å  0.97
4          C1-C2-C4-O5 172°; C2-C4-O5-H14 3°; C2-C4-C6-O7 75°; C4-C6-C8-S9 169°; C6-C8-S9-H17 20°; hydrogen bond O5-H···O3 1.95 Å       1.42
5          C1-C2-C4-O5 175°; C2-C4-O5-H14 1°; C2-C4-C6-O7 76°; C4-C6-C8-S9 168°; C6-C8-S9-H17 23°; hydrogen bond O5-H···O3 1.95 Å       1.46